Geometry (computed, gas phase, Å, at the energy minimum):

23
C9H11NOS
H -1.0237 -0.0130 -2.2628
S -1.6116 2.1219 0.5732
H 1.6455 -2.3195 1.1062
C 1.1972 -0.9789 -1.1310
H 0.2579 -0.2655 1.3097
H -0.7955 4.3177 1.2501
C 0.6047 -2.3712 1.4372
H -0.5467 -2.0770 -1.0017
H 1.0396 1.8767 -1.8369
H 0.5897 -2.3570 2.5294
C -0.5983 3.5001 0.5784
C -0.1719 -1.1249 -0.6237
C -1.0693 0.0006 -1.1738
H -2.0965 -0.2345 -0.8932
O -0.0232 -3.5470 0.9402
C 0.3996 3.3865 -0.3466
H 0.5144 -4.3041 1.1742
C -0.1668 -1.1850 0.9057
C 0.3379 2.1626 -1.0677
H 1.1461 4.1477 -0.5111
C -0.7053 1.3664 -0.6787
H -1.2023 -1.2500 1.2447
N 2.2786 -0.8525 -1.5218

Structure: N#C[C@@H](CCO)Cc1cccs1